Distorted molecules, calculated positions (Å), relaxed positions (Å), forces (kJ/mol/Å, ±0.9) and work on the way back, half of force times distance (kJ/mol). Atoms in the order of the SMILES, hydrogens last

C=C[C@H](N)OC/C=C\COC

26
positions, relaxed positions, forces, work
C -3.112 2.199 0.044 -3.084 2.112 0.052 647.4 -1299.0 -144.4 65.0
C -1.836 2.103 -0.454 -1.814 2.160 -0.345 98.4 393.0 169.7 21.5
C -0.889 0.934 -0.613 -0.948 0.960 -0.620 -128.5 89.3 -178.7 5.6
N -1.360 -0.193 0.027 -1.534 -0.247 -0.134 3.3 -451.9 -288.0 35.1
O 0.381 1.257 -0.067 0.396 1.235 -0.167 48.6 102.3 -714.0 34.9
C 0.534 1.319 1.202 0.536 1.305 1.236 42.1 142.5 412.2 6.1
C 0.866 0.087 1.859 0.967 0.035 1.916 238.1 -382.7 409.5 33.6
C 1.544 -1.068 1.470 1.531 -1.059 1.398 -400.2 1830.2 -1165.6 52.8
C 1.808 -1.164 0.030 1.890 -1.295 -0.035 358.1 -568.7 44.6 50.5
O 0.840 -2.026 -0.584 0.881 -2.107 -0.628 -32.5 -3.8 58.7 -1.8
C 1.111 -2.445 -1.870 1.182 -2.382 -1.978 322.7 441.2 -230.1 37.8
H -3.557 1.136 0.273 -3.587 1.167 0.197 17.9 247.6 -40.8 5.1
H -3.477 3.015 0.083 -3.647 3.018 0.217 -506.3 968.8 90.9 50.6
H -1.188 3.179 -0.478 -1.326 3.113 -0.513 -185.6 -273.9 -48.0 22.7
H -0.866 0.860 -1.907 -0.804 0.861 -1.697 70.9 -34.3 369.4 41.0
H -0.834 -1.124 -0.409 -0.903 -1.027 -0.284 -170.7 296.0 241.6 35.3
H -1.622 -0.147 1.001 -1.736 -0.186 0.854 33.5 -12.7 -30.2 0.6
H 1.391 2.016 1.406 1.278 2.082 1.441 -83.5 -11.7 17.6 4.6
H -0.369 1.646 1.740 -0.398 1.647 1.696 5.2 67.9 -4.3 0.1
H 0.739 0.167 3.020 0.798 0.045 2.988 -4.2 -17.8 -193.6 4.1
H 1.594 -1.720 1.974 1.746 -1.878 2.076 162.8 -1496.0 1156.2 189.5
H 2.931 -1.834 0.018 2.847 -1.826 -0.089 -259.8 160.6 -34.7 13.4
H 2.013 -0.330 -0.531 1.975 -0.357 -0.582 -1.5 203.3 -98.7 -0.2
H 0.316 -2.910 -2.325 0.375 -2.992 -2.373 -164.7 -169.7 -35.7 3.0
H 2.128 -2.883 -2.032 2.125 -2.928 -2.067 -95.8 -26.3 50.4 -0.1
H 1.207 -1.449 -2.646 1.256 -1.458 -2.559 -15.6 -194.2 186.0 8.6

Sum of the work: 719.2 kJ/mol. Energy above the relaxed shape: 681.3 kJ/mol

CSC[C@H](O)[C@H](O)Oc1ccccc1

28
positions, relaxed positions, forces, work
C -1.327 2.046 -0.857 -1.357 2.078 -0.867 86.5 194.9 -194.9 2.8
S -2.529 1.128 -1.862 -2.518 1.121 -1.862 38.7 -15.6 54.6 0.3
C -2.708 -0.359 -0.819 -2.757 -0.342 -0.827 -247.8 56.4 -112.3 7.0
C -1.824 -1.498 -1.215 -1.830 -1.501 -1.152 122.9 10.9 216.5 6.4
O -2.171 -2.618 -0.413 -2.151 -2.643 -0.367 -6.3 -90.3 2.4 1.1
C -0.314 -1.184 -0.947 -0.352 -1.194 -0.971 -175.6 4.3 -300.6 6.9
O 0.427 -2.307 -1.295 0.420 -2.312 -1.264 123.7 148.9 -26.1 -1.2
O -0.244 -0.748 0.331 -0.217 -0.789 0.381 200.2 30.0 182.9 6.7
C 1.001 -0.183 0.715 0.943 -0.153 0.745 -260.9 97.7 206.6 12.1
C 2.105 -0.060 -0.053 2.093 -0.133 -0.038 99.2 -228.2 -249.9 5.9
C 3.235 0.577 0.434 3.206 0.570 0.417 30.4 114.4 78.3 -1.5
C 3.213 1.284 1.672 3.185 1.235 1.636 -48.6 -159.2 -268.4 9.4
C 2.036 1.250 2.354 2.030 1.194 2.414 -96.1 93.2 413.5 10.1
C 0.962 0.487 1.972 0.911 0.506 1.971 -151.1 -63.8 -92.5 3.3
H -1.304 3.099 -1.368 -1.312 3.066 -1.321 3.7 -175.7 81.1 4.8
H -0.264 1.658 -0.921 -0.358 1.652 -0.854 -137.5 30.3 43.7 7.8
H -1.726 2.237 0.128 -1.725 2.176 0.152 24.8 -33.4 37.6 1.5
H -2.728 -0.029 0.222 -2.654 -0.052 0.219 62.6 -36.4 -4.7 2.7
H -3.775 -0.694 -1.001 -3.782 -0.672 -0.989 103.9 28.1 7.8 0.0
H -1.947 -1.835 -2.229 -1.973 -1.804 -2.189 -8.7 21.1 -37.5 -0.3
H -2.070 -2.439 0.530 -2.029 -2.395 0.556 7.6 35.1 -32.4 0.5
H -0.040 -0.383 -1.647 -0.024 -0.392 -1.632 28.8 -17.0 11.3 0.4
H -0.016 -3.017 -0.894 -0.054 -3.071 -0.905 -87.3 -174.9 78.1 6.0
H 2.171 -0.708 -1.002 2.138 -0.679 -0.967 -1.9 137.1 140.2 4.5
H 4.095 0.583 -0.216 4.101 0.584 -0.190 24.5 3.6 19.7 0.3
H 4.048 1.779 2.035 4.056 1.773 1.979 130.8 82.4 46.2 -1.0
H 1.935 1.765 3.424 1.999 1.706 3.366 36.3 -93.7 -244.9 11.0
H 0.018 0.456 2.569 0.004 0.472 2.559 97.4 -0.2 -56.6 -0.4

Sum of the work: 107.1 kJ/mol. Energy above the relaxed shape: 110.4 kJ/mol

FC[C@H]1O[C@@H]1CCl

13
positions, relaxed positions, forces, work
F -1.219 -0.175 -3.017 -1.126 -0.235 -2.789 184.1 -1.0 255.1 37.7
C -0.371 0.256 -1.875 -0.395 0.460 -1.842 -863.1 575.6 -153.8 66.5
C -0.486 -0.284 -0.581 -0.473 -0.241 -0.530 17.1 -95.6 345.4 6.9
O 0.414 -1.339 -0.399 0.449 -1.321 -0.332 39.4 118.4 224.9 9.3
C 0.688 0.000 0.499 0.617 -0.130 0.433 -701.6 -561.4 -235.3 69.2
C 0.198 -0.189 1.898 0.353 -0.275 1.898 1225.9 200.5 -112.4 86.4
Cl -0.044 1.281 2.529 0.056 1.334 2.608 -128.6 409.4 202.5 12.4
H -0.746 1.580 -1.781 -0.817 1.462 -1.764 65.1 -358.8 -9.4 18.8
H 0.522 0.444 -2.117 0.638 0.514 -2.181 668.6 26.0 -264.9 48.2
H -1.481 -0.282 -0.074 -1.472 -0.437 -0.155 66.5 -54.1 -61.8 7.0
H 1.379 0.505 0.028 1.490 0.459 0.169 398.0 251.9 -104.2 8.9
H 1.378 -0.657 2.576 1.206 -0.704 2.415 -342.2 78.6 -177.4 41.9
H -0.468 -0.814 2.025 -0.527 -0.888 2.069 -629.4 -589.4 91.4 42.4

Sum of the work: 455.5 kJ/mol. Energy above the relaxed shape: 508.1 kJ/mol